Reaction enthalpies from bond strengths, calculated (gas phase, 298.15 K, bond dissociation enthalpies in kcal/mol, ±0.5 kcal/mol):

COC(=O)c1ncc(C(C)(C)C)cn1 + F → COC(=O)c1ncc(F)cn1 + CC(C)C; broken C-C in COC(=O)c1ncc(C(C)(C)C)cn1 101.4, F-H in F 136.3; formed C-F in COC(=O)c1ncc(F)cn1 125.2, C-H in CC(C)C 96.8; ΔH 237.7 - 222.0 = 15.7 kcal/mol

OCOCCl + [H][H] → OCO + CCl; broken O-C in OCOCCl 84.9, H-H in [H][H] 104.1; formed O-H in OCO 105.0, C-H in CCl 99.1; ΔH 189.0 - 204.1 = -15.1 kcal/mol

NNc1nncs1 + C → CNN + c1nncs1; broken N-C in NNc1nncs1 88.2, C-H in C 104.7; formed N-C in CNN 65.8, C-H in c1nncs1 114.2; ΔH 192.9 - 180.0 = 12.9 kcal/mol

N#CCC=CCC=O + [H][H] → CC=CCC#N + C=O; broken C-C in N#CCC=CCC=O 68.3, H-H in [H][H] 104.1; formed C-H in CC=CCC#N 88.0, C-H in C=O 88.1; ΔH 172.4 - 176.1 = -3.7 kcal/mol